**Conformers (calculated, isolated molecules, atoms numbered as in the SMILES, hydrogens last, machine-learned potential, ±0.1 kcal/mol)**

NC(=O)c1nccnn1:

conformer,shape,ΔE (kcal/mol)
1,H10-N1-C2-O3 -180°; N1-C2-C4-N5 -180°,0.00
2,H10-N1-C2-O3 180°; N1-C2-C4-N5 0°,1.71

NC(=O)c1ncn(/C=N\OCc2cccc3n[nH]nc23)n1:

conformer,shape,ΔE (kcal/mol)
1,H22-N1-C2-O3 -179°; N1-C2-C4-N5 1°; C6-N7-C8-N9 -9°; C8-N9-O10-C11 162°; N9-O10-C11-C12 -76°,0.00
2,H22-N1-C2-O3 2°; N1-C2-C4-N5 2°; C6-N7-C8-N9 -11°; C8-N9-O10-C11 163°; N9-O10-C11-C12 -77°,0.00
3,H22-N1-C2-O3 3°; N1-C2-C4-N5 1°; C6-N7-C8-N9 13°; C8-N9-O10-C11 -165°; N9-O10-C11-C12 76°,0.02
4,H22-N1-C2-O3 3°; N1-C2-C4-N5 -178°; C6-N7-C8-N9 8°; C8-N9-O10-C11 -160°; N9-O10-C11-C12 76°,1.24